Bond strengths of C#C[SiH2]CO, computed (isolated molecules, 298.15 K, ±1.7 kJ/mol)

| bond | radicals formed | bond dissociation enthalpy (kJ/mol) |
| --- | --- | --- |
| C-Si | C#C[SiH2] + [CH2]O | 330.1 |
| C-O | C#C[SiH2][CH2] + hydroxyl radical, [OH] | 364.3 |
| C-H | C#C[SiH2][CH]O + hydrogen atom, [H] | 371.7 |
| Si-H | C#C[SiH]CO + hydrogen atom, [H] | 382.8 |
| O-H | C#C[SiH2]C[O] + hydrogen atom, [H] | 409.2 |
| C-Si | [C]#C + OC[SiH2] | 542.1 |
| C-H | [C]#C[SiH2]CO + hydrogen atom, [H] | 550.4 |